A relaxed molecule, computed positions (Å). Atoms in the order of the SMILES, hydrogens last

atom	x (Å)	y (Å)	z (Å)
N1	-0.126	2.457	3.861
C2	0.297	1.585	2.855
C3	1.459	1.851	2.128
C4	1.908	0.955	1.171
C5	1.218	-0.230	0.911
C6	1.703	-1.185	-0.135
S7	1.382	-0.618	-1.834
C8	-0.309	-1.110	-1.991
O9	-0.897	-1.757	-1.156
C10	-0.953	-0.634	-3.271
C11	-2.235	-1.384	-3.551
F12	-2.769	-0.913	-4.742
C13	0.060	-0.492	1.640
C14	-0.395	0.400	2.603
H15	0.162	3.412	3.725
H16	-1.109	2.401	4.068
H17	2.013	2.761	2.320
H18	2.807	1.184	0.613
H19	2.783	-1.312	-0.092
H20	1.229	-2.160	-0.038
H21	-0.254	-0.745	-4.100
H22	-1.159	0.433	-3.166
H23	-2.056	-2.452	-3.662
H24	-2.968	-1.226	-2.764
H25	-0.498	-1.397	1.442
H26	-1.293	0.175	3.164

SMILES: Nc1ccc(CSC(=O)CCF)cc1